Computed geometry (isolated molecules, Å, at the energy minimum)

C(=C/[C@]12CCCC[C@H]1CCC2)/[C@H]1CCCCO1, C16H26O:

43
C(=C/[C@]12CCCC[C@H]1CCC2)/[C@H]1CCCCO1 C16H26O
C 2.36 1.64 -0.45
C 0.74 0.06 1.46
C -1.67 -0.67 0.90
C -3.40 0.28 -2.85
H 1.15 -0.19 3.59
H -2.20 1.88 -2.06
C 1.47 -0.62 0.28
C 0.55 1.57 1.29
H -0.26 1.76 0.59
H -2.57 -1.16 1.27
H 3.20 -1.86 2.61
C 1.88 -1.98 0.85
C 1.80 2.30 0.80
C -1.80 -0.17 -0.50
H -4.34 -0.21 -2.60
H 1.55 3.34 0.61
C 1.67 -0.30 2.63
H -3.92 2.02 -1.67
C 2.70 0.18 -0.17
C -0.61 -0.60 1.71
C 2.14 -1.73 2.36
H 0.81 -0.74 -0.58
H 2.52 0.39 2.65
H -1.36 -0.28 -3.26
H 0.22 1.99 2.25
H 1.07 -2.70 0.73
O -2.91 0.72 -0.51
H 2.75 -2.39 0.34
H 3.47 0.14 0.60
H -2.52 -1.56 -3.58
H 3.12 -0.30 -1.06
C -3.10 1.32 -1.78
H -3.51 0.77 -3.81
H 1.59 -2.45 2.96
H 2.57 2.30 1.58
H -2.89 -1.89 -1.15
H 3.24 2.17 -0.80
C -2.03 -1.31 -1.49
C -2.28 -0.76 -2.89
H 1.61 1.69 -1.25
H -0.91 0.39 -0.81
H -1.16 -1.97 -1.48
H -0.73 -1.05 2.69

Rotational constants (GHz): 0.791, 0.297, 0.277

C(=C/[C@]12CCCC[C@H]1CCC2)/[C@@H]1CCCCO1, C16H26O:

43
C(=C/[C@]12CCCC[C@H]1CCC2)/[C@@H]1CCCCO1 C16H26O
H -1.33 3.53 1.16
C -1.14 -3.83 -0.99
C -1.28 2.68 1.84
H 2.22 2.55 1.78
C 1.29 2.52 -0.86
H 0.42 4.27 0.03
C -0.32 -3.07 0.04
C 1.19 -0.02 0.90
H -2.82 1.88 0.52
C -1.34 0.36 1.01
H 1.19 3.86 2.34
C 1.27 3.05 1.60
C 1.29 3.63 0.19
H -0.30 -1.21 -1.05
H -0.25 -2.31 -3.12
H -1.52 3.05 2.83
H 1.28 2.94 -1.86
C 1.35 -1.22 0.32
C 0.47 -3.03 -2.70
H -0.83 2.19 -0.82
H 0.47 -4.98 -1.84
C -0.26 -4.24 -2.17
C 0.05 0.96 0.73
O 1.24 -2.40 -1.70
H 0.42 -3.73 0.49
H -1.25 -0.32 1.86
H 0.08 0.82 -1.43
H -0.86 -4.69 -2.96
H 2.21 1.93 -0.77
H 1.17 -3.30 -3.49
C -2.24 1.55 1.38
H -1.62 -4.70 -0.54
H 1.98 0.29 1.58
H -1.73 -0.21 0.17
C 0.08 1.60 -0.67
C 0.13 2.06 1.81
H 2.17 4.27 0.06
C 0.43 -1.91 -0.63
H 0.29 1.55 2.76
H -0.95 -2.67 0.83
H -2.95 1.29 2.16
H 2.24 -1.79 0.56
H -1.95 -3.18 -1.36

Rotational constants (GHz): 0.954, 0.260, 0.233

C(=C\[C@@]12CCCC[C@@H]1CCCC2)/[C@H]1CCCCN1, C17H29N:

47
C(=C\[C@@]12CCCC[C@@H]1CCCC2)/[C@H]1CCCCN1 C17H29N
C 1.74 -0.17 3.14
H -2.57 -0.89 2.54
H 1.56 1.92 2.61
C 0.04 -0.10 -4.73
C -0.72 -0.46 1.47
C -0.34 0.31 -3.31
H -0.60 2.33 3.51
H -0.54 -1.83 -0.23
C -1.06 1.45 3.07
C 0.48 -0.45 -2.28
C 1.54 0.04 -4.94
H 1.82 -1.67 1.60
H -2.67 -1.19 0.82
H 2.09 -1.79 -3.98
H 2.83 -0.12 3.28
C 1.33 -1.52 2.57
H -2.54 1.32 0.45
C -2.28 -0.49 1.56
H 1.84 0.84 1.26
H -3.97 0.82 1.33
H -0.37 1.63 1.08
H -0.64 -1.44 3.38
H -0.51 -2.53 2.02
C 2.30 -0.71 -3.87
H -1.40 0.13 -3.13
C -0.34 -0.79 0.05
H 0.42 1.04 -0.68
H 1.83 -0.33 -5.93
C -0.21 0.93 1.91
H 1.29 -0.04 4.13
H -2.52 2.83 2.26
C -2.48 1.79 2.57
C 1.30 0.94 2.20
C 0.18 0.00 -0.88
H 0.23 -1.52 -2.37
H -0.51 0.49 -5.46
H 1.82 1.10 -4.89
N 1.90 -0.22 -2.55
H -0.15 1.38 -3.18
H -3.19 1.67 3.39
H 3.37 -0.57 -3.98
C -2.89 0.89 1.40
H 1.65 -2.33 3.22
H -1.11 0.70 3.86
H -0.24 -1.15 -4.88
C -0.18 -1.56 2.40
H 2.45 -0.67 -1.83

Rotational constants (GHz): 0.718, 0.222, 0.193

C(=C/[C@]12CCCCC[C@@H]1CCCOC2)/n1nnc2c1CCNC2, C18H28N4O:

51
C(=C/[C@]12CCCCC[C@@H]1CCCOC2)/n1nnc2c1CCNC2 C18H28N4O
H -4.00 2.12 2.74
H -2.77 1.74 0.64
H 0.67 -2.15 1.58
C 0.64 0.93 -1.55
H 0.35 -0.00 2.36
H -2.23 3.85 3.58
H 2.21 -3.36 -0.24
C -2.97 1.92 3.05
C 1.83 -3.02 -1.21
H 2.40 -2.13 -1.49
H 1.74 1.87 2.31
N -1.65 -2.00 -0.60
C -0.70 1.04 -0.82
C 0.38 -2.71 -1.16
N -1.76 -2.64 -1.73
H -2.97 1.70 4.12
C -0.05 -0.19 1.36
H 2.34 0.65 0.38
H 1.66 -5.07 -1.84
H 1.29 2.97 -1.26
C -0.61 2.74 2.69
C 2.01 -4.11 -2.26
H 3.26 2.13 0.31
O -2.49 0.74 2.44
H -0.39 1.95 3.42
H -1.36 0.27 -1.21
H 3.06 -4.22 -2.51
H -0.50 -4.91 -3.21
C 0.13 -1.45 0.96
H 2.51 1.89 -1.89
C -0.73 0.99 0.72
N 1.28 -3.75 -3.48
C -0.17 -3.87 -3.32
H -0.43 3.09 0.61
H 1.70 3.39 1.46
N -0.34 -2.02 -0.25
C 2.25 1.72 0.23
H 1.58 -4.33 -4.24
C 1.42 2.34 1.37
H -2.61 -0.02 0.56
H -0.66 -3.45 -4.20
H -2.38 3.62 1.85
H -1.16 1.99 -1.10
C -2.08 3.13 2.78
H 1.06 -0.06 -1.40
H 0.42 1.01 -2.62
C -0.54 -3.09 -2.10
H 0.00 3.60 2.98
C 1.69 1.96 -1.17
C -0.12 2.31 1.30
C -2.24 0.88 1.05

Rotational constants (GHz): 0.521, 0.166, 0.143

C(=C/[C@]12CCNC[C@H]1CCCN2)/C1CCC1, C14H24N2:

40
C(=C/[C@]12CCNC[C@H]1CCCN2)/C1CCC1 C14H24N2
H 2.87 3.46 1.19
C -1.22 0.48 0.03
C 0.26 0.81 0.14
N 2.00 2.98 1.00
H 1.65 -1.52 -1.86
C 0.55 2.05 -0.73
C -1.83 -3.16 -0.07
C 0.55 1.14 1.62
H 0.45 0.22 2.20
H -1.45 -3.17 2.60
H 2.72 1.94 -0.71
C 0.42 1.70 -2.22
H 0.70 2.56 -2.83
H -2.94 -0.64 0.20
H 2.06 3.55 -1.00
H 2.03 2.06 2.87
H -2.62 -1.84 2.61
C -2.92 -3.40 0.99
C -1.86 -0.66 0.31
H 2.71 1.06 1.59
N 1.09 -0.34 -0.25
H -0.18 2.82 -0.48
H -1.10 -3.97 -0.09
H -0.63 1.48 -2.43
C -1.30 -1.96 0.77
H 1.05 0.19 -3.63
H -0.22 -1.90 0.88
H -3.85 -2.91 0.72
H -1.84 1.32 -0.26
H 2.06 -0.12 -0.04
H -0.04 -1.04 -1.83
C 1.92 2.64 -0.41
H 2.33 0.73 -2.55
H -0.21 1.84 1.96
C 1.27 0.48 -2.60
C 1.91 1.78 1.82
H -3.14 -4.43 1.27
H -2.15 -2.95 -1.09
C -2.09 -2.55 1.98
C 0.97 -0.69 -1.66

Rotational constants (GHz): 0.973, 0.341, 0.289